Tautomeric equilibria, computed (gas phase, 298.15 K, ±1.5 to 3 kJ/mol)

tautomer A: tautomer B | ΔH (A to B) (kJ/mol) | ΔG (A to B) (kJ/mol)
CSCN(C)C(=O)CC1CC1: CSCN(C)C(O)=CC1CC1 | 88 | 91
CSC1CN1C(N)=O: CSC1CN1C(=N)O | 65 | 64
CSCC(=O)Nc1cccc(C(N)=O)c1: CSCC(O)=Nc1cccc(C(=N)O)c1 | 106 | 109
CSCC(=O)Nc1cccc(C(N)=O)c1: CSCC(=O)Nc1cccc(C(=N)O)c1 | 49 | 51
CSCC(=O)Nc1cccc(C(N)=O)c1: CSCC(O)=Nc1cccc(C(N)=O)c1 | 58 | 59
CSCC(=O)Nc1cccc(C(N)=O)c1: CSC=C(O)Nc1cccc(C(N)=O)c1 | 85 | 86
CN(C)c1cc(C(N)=O)ccn1: CN(C)c1cc(C(=N)O)ccn1 | 48 | 49
O=C(Nc1cccnc1)c1cc(C(F)F)cnn1: OC(=Nc1cccnc1)c1cc(C(F)F)cnn1 | 51 | 50
NC(=O)c1ccc2c(C3CC3)c[nH]c2c1: N=C(O)C1C=CC2=C(C3CC3)C=NC2=C1 | 190 | 191
NC(=O)c1ccc2c(C3CC3)c[nH]c2c1: N=C(O)c1ccc2c(c1)N=CC2C1CC1 | 97 | 99
NC(=O)c1ccc2c(C3CC3)c[nH]c2c1: NC(O)=c1ccc2c(c1)N=CC=2C1CC1 | 155 | 153
NC(=O)c1ccc2c(C3CC3)c[nH]c2c1: N=C(O)c1ccc2c(C3CC3)c[nH]c2c1 | 48 | 49
CC(=O)CN(C)C(=O)Cc1ccncc1: CC(O)=CN(C)C(=O)Cc1ccncc1 | 31 | 34
CC(=O)CN(C)C(=O)Cc1ccncc1: CC(O)=CN(C)C(=O)C=C1C=CNC=C1 | 89 | 89
CC(=O)CN(C)C(=O)Cc1ccncc1: CC(O)=CN(C)C(O)=Cc1ccncc1 | 113 | 114
CC(=O)CN(C)C(=O)Cc1ccncc1: C=C(O)CN(C)C(=O)Cc1ccncc1 | 38 | 43